Calculated conformers (isolated molecules, atoms numbered as in the SMILES, hydrogens last, machine-learned potential, ±0.4 kJ/mol)

C[S@@](=O)/C=C\OCOC(F)(F)F:

conformer	shape	ΔE (kJ/mol)
1	C1-S2-C4-C5 80°; C4-C5-O6-C7 -175°; C5-O6-C7-O8 70°; O6-C7-O8-C9 83°; C7-O8-C9-F10 180°	0.00
2	C1-S2-C4-C5 79°; C4-C5-O6-C7 -179°; C5-O6-C7-O8 68°; O6-C7-O8-C9 78°; C7-O8-C9-F10 175°	0.02
3	C1-S2-C4-C5 99°; C4-C5-O6-C7 -167°; C5-O6-C7-O8 69°; O6-C7-O8-C9 77°; C7-O8-C9-F10 55°	0.45
4	C1-S2-C4-C5 82°; C4-C5-O6-C7 163°; C5-O6-C7-O8 -67°; O6-C7-O8-C9 -81°; C7-O8-C9-F10 62°	2.15
5	C1-S2-C4-C5 79°; C4-C5-O6-C7 -165°; C5-O6-C7-O8 78°; O6-C7-O8-C9 -127°; C7-O8-C9-F10 59°	5.92

19
C[S@@](=O)/C=C\OCOC(F)(F)F conformer 1, 0.00 kJ/mol
C -0.345 2.018 -1.556
S -0.186 0.603 -2.657
O 0.419 1.097 -3.915
C 1.135 -0.188 -1.763
C 0.947 -0.920 -0.669
O -0.303 -1.052 -0.129
C -0.354 -1.753 1.070
O 0.231 -1.021 2.142
C -0.565 -0.115 2.743
F 0.126 0.457 3.708
F -0.992 0.833 1.907
F -1.652 -0.679 3.274
H 0.607 2.542 -1.528
H -0.635 1.663 -0.569
H -1.119 2.655 -1.978
H 2.109 -0.085 -2.218
H 1.751 -1.427 -0.151
H 0.228 -2.670 1.021
H -1.401 -1.956 1.270

19
C[S@@](=O)/C=C\OCOC(F)(F)F conformer 2, 0.02 kJ/mol
C -1.074 0.868 -2.196
S -2.232 1.321 -0.895
O -3.588 1.284 -1.487
C -2.071 -0.183 0.043
C -1.054 -0.434 0.862
O -0.015 0.448 0.968
C 0.995 0.062 1.843
O 1.717 -1.068 1.370
C 2.641 -0.837 0.414
F 3.270 -1.970 0.178
F 3.535 0.078 0.792
F 2.104 -0.407 -0.728
H -0.090 0.724 -1.754
H -1.432 -0.039 -2.676
H -1.060 1.695 -2.903
H -2.907 -0.860 -0.049
H -0.984 -1.335 1.459
H 1.652 0.917 1.957
H 0.592 -0.263 2.799

19
C[S@@](=O)/C=C\OCOC(F)(F)F conformer 3, 0.45 kJ/mol
C 1.824 0.868 -1.841
S 0.117 0.907 -2.408
O 0.157 0.785 -3.883
C -0.301 -0.710 -1.801
C -0.937 -0.926 -0.655
O -1.289 0.105 0.169
C -1.677 -0.277 1.447
O -0.592 -0.792 2.210
C 0.272 0.110 2.718
F -0.345 1.039 3.452
F 0.959 0.754 1.775
F 1.126 -0.537 3.486
H 1.835 0.825 -0.754
H 2.315 0.001 -2.278
H 2.293 1.785 -2.193
H -0.059 -1.523 -2.471
H -1.210 -1.919 -0.317
H -2.096 0.604 1.922
H -2.391 -1.097 1.421

19
C[S@@](=O)/C=C\OCOC(F)(F)F conformer 4, 2.15 kJ/mol
C 2.306 -1.714 -1.051
S 0.561 -1.762 -1.488
O 0.298 -3.101 -2.060
C -0.056 -1.819 0.180
C -0.198 -0.742 0.945
O 0.268 0.473 0.526
C -0.260 1.564 1.212
O -1.646 1.739 0.964
C -1.972 2.376 -0.183
F -1.572 1.720 -1.266
F -1.432 3.597 -0.241
F -3.283 2.494 -0.217
H 2.542 -2.599 -0.464
H 2.500 -0.800 -0.492
H 2.863 -1.716 -1.985
H -0.376 -2.798 0.507
H -0.646 -0.768 1.931
H -0.197 1.420 2.289
H 0.303 2.435 0.893

C[S@@](=O)/C=C/OC[SiH3]:

conformer	shape	ΔE (kJ/mol)
1	C1-S2-C4-C5 -117°; C4-C5-O6-C7 -1°; C5-O6-C7-Si8 180°	0.00
2	C1-S2-C4-C5 128°; C4-C5-O6-C7 -1°; C5-O6-C7-Si8 -180°	0.60
3	C1-S2-C4-C5 -116°; C4-C5-O6-C7 -1°; C5-O6-C7-Si8 -81°	5.23
4	C1-S2-C4-C5 -118°; C4-C5-O6-C7 0°; C5-O6-C7-Si8 81°	5.76
5	C1-S2-C4-C5 -117°; C4-C5-O6-C7 176°; C5-O6-C7-Si8 178°	6.40

18
C[S@@](=O)/C=C/OC[SiH3] conformer 1, 0.00 kJ/mol
C 1.632 1.488 2.626
S 1.934 -0.195 2.070
O 1.235 -1.083 3.028
C 0.940 -0.108 0.608
C -0.118 -0.920 0.533
O -0.970 -1.055 -0.501
C -0.719 -0.230 -1.639
Si -2.035 -0.605 -2.933
H 2.201 1.628 3.543
H 1.971 2.187 1.863
H 0.566 1.594 2.812
H 1.289 0.545 -0.178
H -0.370 -1.566 1.363
H 0.282 -0.434 -2.032
H -0.748 0.824 -1.346
H -1.760 0.252 -4.102
H -3.370 -0.298 -2.393
H -1.960 -2.023 -3.324

18
C[S@@](=O)/C=C/OC[SiH3] conformer 2, 0.60 kJ/mol
C 0.734 -2.851 1.782
S 1.788 -2.098 0.537
O 1.871 -3.084 -0.565
C 0.659 -0.834 0.060
C 1.118 0.423 0.051
O 0.461 1.534 -0.317
C -0.883 1.356 -0.777
Si -1.561 3.054 -1.232
H 1.270 -3.714 2.169
H 0.539 -2.134 2.576
H -0.189 -3.172 1.303
H -0.321 -1.143 -0.280
H 2.126 0.652 0.370
H -1.484 0.890 0.010
H -0.892 0.683 -1.640
H -1.543 3.924 -0.044
H -0.743 3.643 -2.304
H -2.949 2.870 -1.698

18
C[S@@](=O)/C=C/OC[SiH3] conformer 3, 5.23 kJ/mol
C -0.561 -2.836 -0.452
S 0.949 -2.389 0.416
O 2.051 -2.536 -0.563
C 0.595 -0.660 0.557
C 1.408 0.186 -0.084
O 1.377 1.530 -0.078
C 0.337 2.156 0.680
Si -1.316 2.233 -0.240
H -0.576 -2.299 -1.397
H -0.530 -3.911 -0.616
H -1.422 -2.574 0.162
H -0.223 -0.388 1.206
H 2.214 -0.201 -0.692
H 0.683 3.177 0.841
H 0.252 1.689 1.665
H -1.112 2.935 -1.518
H -1.873 0.893 -0.497
H -2.252 2.994 0.610

18
C[S@@](=O)/C=C/OC[SiH3] conformer 4, 5.76 kJ/mol
C -0.861 0.077 -3.108
S 0.064 1.254 -2.111
O -0.807 2.443 -1.954
C -0.010 0.343 -0.595
C -0.646 0.918 0.431
O -0.790 0.452 1.683
C -0.195 -0.814 1.984
Si 1.661 -0.720 2.352
H -1.851 -0.030 -2.671
H -0.332 -0.874 -3.126
H -0.922 0.491 -4.112
H 0.544 -0.583 -0.561
H -1.129 1.876 0.295
H -0.431 -1.539 1.199
H -0.698 -1.151 2.890
H 2.053 -2.039 2.887
H 1.887 0.325 3.366
H 2.464 -0.429 1.152